Geometry (computed, isolated molecules, Å, at the energy minimum)

**F[C@H]1CCN(Cl)C1, C4H7ClFN**

Rotational constants (GHz): 4.931, 1.328, 1.163

14
F[C@H]1CCN(Cl)C1 C4H7ClFN
N -0.9913 0.2211 0.8022
C 1.2261 0.1143 0.2612
H 0.3106 1.7548 1.4163
C 0.5145 -0.9563 -0.5672
C -0.9785 -0.7132 -0.3327
H -1.3904 -0.2561 -1.2375
H -1.5469 -1.6055 -0.0864
C 0.1308 1.1304 0.5461
H 0.8330 -1.9657 -0.3215
H 2.0699 0.5221 -0.2887
H -0.0594 1.7658 -0.3261
H 1.5842 -0.3177 1.1937
F 0.7920 -0.7738 -1.9187
Cl -2.4948 1.0800 0.8594

**F[C@H]1CCNC1, C4H8FN**

Rotational constants (GHz): 5.886, 3.394, 2.667

14
F[C@H]1CCNC1 C4H8FN
H -1.4127 -0.2340 -1.1624
H -1.9289 -0.7642 0.4479
C -0.6555 1.0579 0.3902
H 1.9209 -0.2756 -0.9965
F 0.2067 -1.7353 1.2522
C 0.1529 -1.1378 -0.0098
C -1.1159 -0.3105 -0.1147
C 1.2950 -0.1121 -0.1220
H -0.5924 1.0536 1.4792
H 0.6052 1.5171 -1.1262
N 0.6921 1.2278 -0.1606
H 0.2149 -1.9481 -0.7328
H 1.9169 -0.2192 0.7666
H -1.2991 1.8807 0.0889

**FN1CC[C@H](S)C1, C4H8FNS**

Rotational constants (GHz): 4.838, 1.384, 1.271

15
FN1CC[C@H](S)C1 C4H8FNS
N 0.5787 0.8125 -1.3097
H 1.9996 0.1993 0.0266
C -0.4374 1.3420 -0.3968
C 0.1183 -0.8646 0.3912
C -1.0537 0.1301 0.3002
H 0.1113 1.9692 0.3073
C 1.1967 -0.2696 -0.5452
H -1.8476 -0.2888 -0.3147
S 0.8568 -1.0042 2.0458
H -0.1730 -1.6224 2.6343
F -0.2112 0.1062 -2.2994
H 1.6337 -0.9885 -1.2298
H -0.1752 -1.8568 0.0631
H -1.1365 1.9600 -0.9507
H -1.4606 0.3755 1.2778